Electron affinities of radicals, calculated (gas phase, 298.15 K, ±0.6 kcal/mol)

radical: anion, electron affinity (kcal/mol)
[NH]c1ccc(CC=C=O)cc1: [NH-]c1ccc(CC=C=O)cc1, 40.2
[NH]CC(O)C=CC(=O)c1ccc([N+](=O)[O-])cc1: [NH-]CC(O)C=CC(=O)c1ccc([N+](=O)[O-])cc1, 47.5
[CH2]C(=O)Nc1nc(Cc2ccccc2)co1: [CH2-]C(=O)Nc1nc(Cc2ccccc2)co1, 47.6
CC(=O)[N]c1nc(Cc2ccccc2)co1: CC(=O)[N-]c1nc(Cc2ccccc2)co1, 64.6
NCC([O])C=CC(=O)c1ccc([N+](=O)[O-])cc1: NCC([O-])C=CC(=O)c1ccc([N+](=O)[O-])cc1, 68.7